# Bond lengths and angles, computed (isolated molecules, atoms numbered as in the SMILES, hydrogens last)

## CS[C@H]1CCN(OC(C)=O)C1

bond,length (Å)
C1-S2,1.802
S2-C3,1.808
C3-C4,1.551
C4-C5,1.525
C5-N6,1.460
N6-O7,1.438
O7-C8,1.358
C8-C9,1.501
C8=O10,1.199
N6-C11,1.464
C11-C3,1.535
C1-H12,1.088
C1-H13,1.087
C1-H14,1.088
C3-H15,1.088
C4-H16,1.088
C4-H17,1.087
C5-H18,1.087
C5-H19,1.097
C9-H20,1.085
C9-H21,1.089
C9-H22,1.085
C11-H23,1.086
C11-H24,1.097

angle,value (degrees)
C1-S2-C3,100.9
S2-C3-C4,114.5
S2-C3-C11,114.1
C4-C3-C11,104.2
C3-C4-C5,104.2
C4-C5-N6,100.7
C5-N6-O7,106.5
C5-N6-C11,104.1
O7-N6-C11,109.6
N6-O7-C8,112.3
O7-C8-C9,109.8
O7-C8-O10,124.4
C9-C8-O10,125.8
N6-C11-C3,102.2

## CS[C@H]1CCN(S(C)(=O)=O)C1

bond,length (Å)
C1-S2,1.800
S2-C3,1.813
C3-C4,1.530
C4-C5,1.525
C5-N6,1.470
N6-S7,1.621
S7-C8,1.768
S7=O9,1.427
S7=O10,1.428
N6-C11,1.469
C11-C3,1.527
C1-H12,1.087
C1-H13,1.088
C1-H14,1.088
C3-H15,1.089
C4-H16,1.090
C4-H17,1.088
C5-H18,1.086
C5-H19,1.093
C8-H20,1.087
C8-H21,1.086
C8-H22,1.086
C11-H23,1.088
C11-H24,1.092

angle,value (degrees)
C1-S2-C3,99.7
S2-C3-C4,108.5
S2-C3-C11,112.9
C4-C3-C11,102.3
C3-C4-C5,103.5
C4-C5-N6,102.4
C5-N6-S7,119.9
C5-N6-C11,112.0
S7-N6-C11,120.4
N6-S7-C8,106.6
N6-S7-O9,106.6
N6-S7-O10,106.8
C8-S7-O9,107.0
C8-S7-O10,107.1